# Geometry and vibrations, calculated (isolated molecules, Å, at the energy minimum)

## C[Si](C)(C)c1ccc(S(C)(=O)=O)cc1, C10H16O2SSi

30
C[Si](C)(C)c1ccc(S(C)(=O)=O)cc1
C -0.908 -2.418 2.400
Si 0.605 -1.505 1.803
C 1.238 -0.359 3.134
C 1.943 -2.713 1.319
C 0.152 -0.476 0.295
C 1.125 0.318 -0.331
C 0.826 1.088 -1.447
C -0.472 1.068 -1.950
S -0.871 2.058 -3.354
C -1.387 3.590 -2.639
O -2.011 1.477 -4.001
O 0.338 2.306 -4.084
C -1.459 0.286 -1.363
C -1.139 -0.478 -0.245
H -0.661 -3.018 3.277
H -1.296 -3.094 1.637
H -1.706 -1.731 2.683
H 1.527 -0.920 4.024
H 2.112 0.197 2.793
H 0.475 0.364 3.424
H 1.603 -3.378 0.524
H 2.238 -3.327 2.171
H 2.833 -2.194 0.960
H 2.138 0.333 0.052
H 1.581 1.682 -1.942
H -2.253 3.414 -2.008
H -1.647 4.236 -3.475
H -0.562 4.012 -2.072
H -2.452 0.269 -1.791
H -1.911 -1.088 0.205

Frequencies (harmonic, cm-1): 16, 43, 47, 90, 114, 156, 162, 170, 176, 184, 191, 198, 219, 227, 277, 292, 322, 337, 397, 429, 435, 471, 542, 564, 638, 639, 678, 702, 704, 725, 743, 770, 773, 790, 842, 866, 866, 870, 873, 974, 975, 986, 1000, 1039, 1108, 1121, 1136, 1191, 1211, 1288, 1290, 1295, 1298, 1336, 1351, 1378, 1407, 1458, 1459, 1459, 1461, 1462, 1470, 1471, 1478, 1522, 1598, 1632, 3028, 3028, 3028, 3060, 3110, 3110, 3112, 3113, 3114, 3116, 3161, 3166, 3176, 3178, 3203, 3204
Zero-point energy: 150.5 kcal/mol
Entropy at 298.15 K (vibrations below 60 cm^-1 counted as 60): 545.7 J/(mol K)
Rotational constants (GHz): 1.421, 0.237, 0.228

## N[C@]12CCNC[C@H]1OCNC[C@H]2C(=O)O, C9H17N3O3

32
N[C@]12CCNC[C@H]1OCNC[C@H]2C(=O)O
N -1.318 -0.104 -1.585
C -0.294 -0.171 -0.517
C -0.486 -1.485 0.262
C -1.506 -1.344 1.395
N -2.497 -0.340 1.007
C -1.916 1.005 1.023
C -0.484 0.999 0.466
O 0.410 0.862 1.555
C 1.617 1.618 1.442
N 2.303 1.493 0.198
C 2.305 0.156 -0.377
C 1.074 -0.143 -1.237
C 1.306 -1.435 -2.032
O 2.331 -2.062 -1.962
O 0.306 -1.813 -2.831
H -1.343 0.829 -1.984
H -2.225 -0.289 -1.168
H 0.471 -1.809 0.671
H -0.811 -2.247 -0.448
H -0.994 -1.072 2.324
H -2.018 -2.291 1.555
H -3.291 -0.371 1.630
H -2.548 1.661 0.423
H -1.848 1.426 2.030
H -0.307 1.952 -0.049
H 1.414 2.678 1.616
H 2.229 1.230 2.254
H 2.001 2.182 -0.473
H 3.183 0.032 -1.006
H 2.398 -0.569 0.431
H 1.010 0.658 -1.987
H -0.473 -1.238 -2.625

Frequencies (harmonic, cm-1): 73, 109, 131, 151, 160, 229, 243, 277, 294, 307, 328, 340, 371, 403, 422, 467, 486, 499, 533, 552, 586, 665, 680, 704, 763, 776, 822, 867, 896, 915, 924, 951, 970, 980, 995, 1009, 1040, 1050, 1057, 1091, 1100, 1132, 1145, 1160, 1176, 1189, 1207, 1228, 1239, 1253, 1261, 1290, 1305, 1331, 1336, 1349, 1370, 1375, 1384, 1392, 1410, 1425, 1429, 1476, 1484, 1496, 1504, 1506, 1515, 1518, 1522, 1650, 1817, 2978, 2990, 3010, 3013, 3029, 3061, 3071, 3078, 3098, 3102, 3114, 3127, 3242, 3450, 3540, 3549, 3564
Zero-point energy: 176.0 kcal/mol
Entropy at 298.15 K (vibrations below 60 cm^-1 counted as 60): 461.0 J/(mol K)
Rotational constants (GHz): 0.830, 0.609, 0.428

## CC(C)CC(=N)Br, C5H10BrN

17
CC(C)CC(=N)Br
C 0.337 0.921 1.792
C 0.051 -0.091 0.690
C 1.338 -0.731 0.187
C -0.707 0.601 -0.447
C -1.060 -0.305 -1.582
N -0.618 -0.195 -2.748
Br -2.301 -1.721 -1.075
H 0.984 1.718 1.423
H 0.838 0.444 2.633
H -0.583 1.376 2.159
H -0.593 -0.874 1.096
H 1.142 -1.489 -0.571
H 1.993 0.022 -0.255
H 1.874 -1.207 1.007
H -1.628 1.037 -0.057
H -0.096 1.400 -0.870
H -0.972 -0.905 -3.383

Frequencies (harmonic, cm-1): 42, 87, 140, 226, 242, 286, 344, 365, 384, 430, 549, 596, 827, 885, 910, 936, 956, 984, 1021, 1128, 1156, 1203, 1222, 1266, 1315, 1377, 1382, 1410, 1427, 1470, 1493, 1501, 1512, 1515, 1723, 3030, 3032, 3042, 3048, 3100, 3103, 3109, 3115, 3118, 3511
Zero-point energy: 90.8 kcal/mol
Entropy at 298.15 K (vibrations below 60 cm^-1 counted as 60): 389.8 J/(mol K)
Rotational constants (GHz): 2.810, 0.958, 0.847